# Computed bond strengths (gas phase, 298.15 K, ±2 kJ/mol)

## CC(C)(CC#N)C(=O)O

bond	radicals formed	bond dissociation enthalpy (kJ/mol)
C-C	C[C](C)C(=O)O + [CH2]C#N	307
C-C	methyl radical, [CH3] + C[C](CC#N)C(=O)O	345
C-C	C[C](C)CC#N + O=[C]O	376
C-H	CC(C)([CH]C#N)C(=O)O + hydrogen atom, [H]	395
C-H	[CH2]C(C)(CC#N)C(=O)O + hydrogen atom, [H]	431
C-O	CC(C)([C]=O)CC#N + hydroxyl radical, [OH]	456
O-H	CC(C)(CC#N)C([O])=O + hydrogen atom, [H]	462
C-C	[CH2]C(C)(C)C(=O)O + [C]#N	510

## CC(C)(CC#N)C(F)(F)F

bond	radicals formed	bond dissociation enthalpy (kJ/mol)
C-C	C[C](C)C(F)(F)F + [CH2]C#N	341
C-C	methyl radical, [CH3] + C[C](CC#N)C(F)(F)F	383
C-H	CC(C)([CH]C#N)C(F)(F)F + hydrogen atom, [H]	396
C-C	C[C](C)CC#N + F[C](F)F	411
C-H	[CH2]C(C)(CC#N)C(F)(F)F + hydrogen atom, [H]	434
C-C	[CH2]C(C)(C)C(F)(F)F + [C]#N	507
C-F	CC(C)(CC#N)[C](F)F + fluorine atom, [F]	533